Geometry of CC(=O)CCO[C@@H]1C[C@@H](S(C)(=O)=O)[C@H](/C=N\O)S1, C10H17NO5S2 (computed, gas phase, Å, at the energy minimum):

35
C10H17NO5S2
H 0.16 0.61 -3.46
H 3.56 1.80 0.33
C -0.20 1.63 -3.34
C 1.34 1.84 0.50
H -2.36 -2.72 1.42
H -1.09 -2.16 -0.86
O 2.10 2.29 -2.35
H 1.51 2.92 0.44
O 0.15 3.73 -1.85
H -0.14 -1.06 2.71
S 0.71 2.43 -2.06
C 0.36 1.44 -0.61
H -1.42 -3.88 -0.72
C 2.69 1.17 0.43
H 2.10 -1.74 0.72
H -0.01 2.21 -4.24
H -1.89 -0.84 2.97
H -1.90 1.35 1.92
H 0.52 0.39 -0.89
H -1.26 1.65 -3.10
O 1.79 -0.84 0.58
S 0.46 1.54 2.08
H -1.30 -3.24 2.75
O 0.82 -3.33 1.29
H 0.22 -3.35 -1.16
C -1.37 -2.62 1.86
C -0.29 -3.06 0.89
C -1.08 1.00 1.28
O -1.20 -0.39 1.07
H -1.25 2.72 0.01
C -0.66 -3.12 -0.56
C -1.06 1.65 -0.08
N 2.95 -0.08 0.48
C -1.13 -1.17 2.25
H -1.82 1.20 -0.72

Rotational constants (GHz): 0.548, 0.241, 0.235